# Bond lengths and angles of CN(C)COC(=O)Cc1ccc(C#N)cc1, calculated (gas phase, atoms numbered as in the SMILES, hydrogens last)

| bond | length (Å) |
| --- | --- |
| C1-N2 | 1.452 |
| N2-C3 | 1.453 |
| N2-C4 | 1.410 |
| C4-O5 | 1.474 |
| O5-C6 | 1.340 |
| C6=O7 | 1.204 |
| C6-C8 | 1.514 |
| C8-C9 | 1.508 |
| C9:C10 | 1.395 |
| C10:C11 | 1.386 |
| C11:C12 | 1.396 |
| C12-C13 | 1.434 |
| C13#N14 | 1.158 |
| C12:C15 | 1.395 |
| C15:C16 | 1.388 |
| C16:C9 | 1.394 |
| C1-H17 | 1.097 |
| C1-H18 | 1.089 |
| C1-H19 | 1.088 |
| C3-H20 | 1.088 |
| C3-H21 | 1.098 |
| C3-H22 | 1.087 |
| C4-H23 | 1.085 |
| C4-H24 | 1.086 |
| C8-H25 | 1.089 |
| C8-H26 | 1.087 |
| C10-H27 | 1.081 |
| C11-H28 | 1.080 |
| C15-H29 | 1.080 |
| C16-H30 | 1.081 |

| angle | value (degrees) |
| --- | --- |
| C1-N2-C3 | 112.1 |
| C1-N2-C4 | 113.8 |
| C3-N2-C4 | 114.2 |
| N2-C4-O5 | 113.6 |
| C4-O5-C6 | 117.0 |
| O5-C6-O7 | 125.2 |
| O5-C6-C8 | 110.6 |
| O7-C6-C8 | 124.2 |
| C6-C8-C9 | 109.7 |
| C8-C9-C10 | 120.5 |
| C8-C9-C16 | 120.2 |
| C10-C9-C16 | 119.2 |
| C9-C10-C11 | 120.7 |
| C10-C11-C12 | 119.7 |